Calculated bonds broken and formed (isolated molecules, 298.15 K, bond dissociation enthalpies in kJ/mol, ±2 kJ/mol):

N#CCC(=O)c1cccc(Cl)c1 + N -> NC(=O)c1cccc(Cl)c1 + CC#N
Broken: C-C in N#CCC(=O)c1cccc(Cl)c1 311.6, N-H in N 448.6
Formed: C-N in NC(=O)c1cccc(Cl)c1 411.8, C-H in CC#N 403.1
ΔH = 760.2 - 814.9 = -54.7 kJ/mol